Reaction thermochemistry (calculated, gas phase, 298.15 K, from a machine-learned potential, ±2 kJ/mol):

reaction: heat of reaction (kJ/mol) | ΔG (kJ/mol)
O=C(O)CCCF ⇌ O=C(O)CC=CF + hydrogen ([H][H]): 127 | 90
O=C(O)CC(Cl)CF ⇌ O=C(O)CC=CF + hydrogen chloride (Cl): 61 | 15
O=C(O)CCC(F)Br ⇌ O=C(O)CC=CF + hydrogen bromide (Br): 76 | 29
O=C(O)CC(Br)C(F)Br ⇌ O=C(O)CC=CF + bromine (BrBr): 109 | 59